Distorted molecules, computed positions (Å) and forces (kcal/mol/Å, ±0.2). Atoms in the order of the SMILES, hydrogens last

C=CP(=O)(OC)OC

Energy above the relaxed shape: 11.8 kcal/mol

Positions:
C1 -1.688 -1.214 -1.800
C2 -1.564 -0.436 -0.724
P3 0.006 -0.297 0.093
O4 1.164 -1.239 -0.506
O5 0.372 1.250 0.088
C6 1.059 1.770 -1.056
O7 -0.395 -0.507 1.601
C8 0.650 -0.541 2.584
H9 -2.626 -1.301 -2.330
H10 -0.842 -1.783 -2.161
H11 -2.397 0.140 -0.341
H12 1.946 1.177 -1.263
H13 0.403 1.761 -1.926
H14 1.332 2.791 -0.816
H15 1.416 -1.255 2.291
H16 1.085 0.450 2.697
H17 0.186 -0.850 3.513

Forces:
C1 0.0 -0.7 -0.9
C2 1.3 -2.0 -1.8
P3 90.4 -73.1 -45.4
O4 -99.2 81.3 51.2
O5 1.6 -4.7 -0.6
C6 1.6 1.0 -2.4
O7 2.3 -1.8 -3.8
C8 1.8 -0.6 1.7
H9 0.2 0.3 0.5
H10 0.4 0.0 0.2
H11 1.2 0.2 0.8
H12 -0.3 -0.4 0.4
H13 0.0 0.0 0.4
H14 -0.3 0.1 0.4
H15 -0.5 0.3 -0.4
H16 -0.2 0.0 -0.2
H17 -0.3 0.1 -0.1

C=CO[C@H](/C=C\COC)OC(F)(F)F

Energy above the relaxed shape: 81.5 kcal/mol

Positions:
C1 -2.169 -0.498 -1.905
C2 -2.504 -0.141 -0.804
O3 -1.811 0.439 0.271
C4 -0.645 0.854 0.048
C5 0.048 1.024 1.426
C6 1.277 0.546 1.850
C7 2.150 -0.610 1.102
O8 1.396 -1.415 0.068
C9 0.569 -2.419 0.692
O10 -0.691 2.138 -0.703
C11 0.343 2.232 -1.475
F12 0.243 3.421 -1.938
F13 1.653 2.287 -0.867
F14 0.448 1.280 -2.396
H15 -2.900 -1.049 -2.499
H16 -1.273 -0.319 -2.369
H17 -3.538 -0.545 -0.243
H18 -0.073 0.081 -0.607
H19 -0.494 1.715 2.023
H20 1.496 0.709 2.770
H21 2.523 -1.220 1.933
H22 2.862 -0.063 0.609
H23 -0.215 -1.860 1.287
H24 1.069 -3.071 1.366
H25 0.102 -2.799 -0.078

Forces:
C1 18.6 -70.8 -195.2
C2 -141.8 16.0 280.7
O3 -132.0 -30.6 -1.2
C4 155.5 -12.8 -15.9
C5 50.4 -8.2 -28.3
C6 -86.5 -63.7 -173.9
C7 -98.0 4.4 21.9
O8 38.9 17.7 57.3
C9 14.9 110.3 77.5
O10 -8.3 -54.7 52.7
C11 67.1 23.3 17.6
F12 3.8 44.8 -58.5
F13 -48.4 -23.1 -7.2
F14 1.0 9.0 -6.2
H15 6.1 4.2 5.3
H16 45.1 12.2 -21.4
H17 60.9 32.6 -45.8
H18 -11.3 36.2 23.9
H19 -7.0 10.2 16.9
H20 41.1 28.4 133.6
H21 3.3 -4.9 -13.6
H22 47.7 15.4 -32.1
H23 14.4 -15.6 -6.9
H24 16.0 -16.5 3.2
H25 -51.4 -63.7 -84.2